A distorted molecule, calculated positions (Å) and forces (eV/Å, ±0.009). Atoms in the order of the SMILES, hydrogens last

F[C@@H]1C=C[C@@H](F)C=C1

Energy above the relaxed shape: 0.73 eV

F1: at (-2.40, 0.11, -1.04); force (1.06, 0.54, 1.07)
C2: at (-1.34, 0.57, -0.18); force (0.36, 1.52, -1.26)
C3: at (-0.13, 0.97, -1.05); force (-3.51, -1.41, 2.34)
C4: at (1.03, 0.45, -0.84); force (4.40, -0.93, -0.52)
C5: at (1.28, -0.65, 0.17); force (-0.71, 1.67, 0.99)
F6: at (2.30, -0.21, 1.06); force (-0.15, 0.06, -0.24)
C7: at (0.07, -0.97, 1.04); force (6.52, -2.78, 0.49)
C8: at (-1.04, -0.43, 0.85); force (-6.11, 1.01, 0.11)
H9: at (-1.68, 1.53, 0.32); force (-0.13, -1.07, -0.62)
H10: at (-0.38, 1.67, -1.75); force (-0.17, 1.88, -1.94)
H11: at (1.95, 0.78, -1.45); force (-1.54, -0.60, 1.00)
H12: at (1.71, -1.51, -0.27); force (0.13, -0.90, -0.63)
H13: at (0.37, -1.70, 1.81); force (-0.87, 0.62, -0.49)
H14: at (-1.93, -0.74, 1.45); force (0.72, 0.38, -0.29)